Geometry and vibrations of C=CCc1cc(CC(=O)O)n[nH]1, C8H10N2O2 (calculated, isolated molecules, Å, at the energy minimum)

22
C8H10N2O2
C -2.1519 -0.9523 -0.0337
C 2.8956 2.5060 0.2579
H -2.5003 -1.3121 -1.0039
H 2.0453 2.4824 -1.6689
H 2.9785 0.6070 0.1891
N 1.3524 0.0065 -0.4675
O 3.3233 3.5540 0.6568
C 0.8068 1.2207 -0.4836
H -1.2931 1.9592 -0.2855
O 3.5074 1.3498 0.5359
H -1.9704 -4.1952 1.2317
C -2.0990 -3.3874 0.5264
C 1.6679 2.4319 -0.6448
H 0.4830 -1.8217 -0.2077
H -2.3276 -3.6509 -0.4982
N 0.3184 -0.8348 -0.2934
C -0.5896 1.1465 -0.3194
H -1.7675 -1.8741 1.9357
C -1.9984 -2.1139 0.9038
C -0.8694 -0.2000 -0.2019
H 1.0911 3.3349 -0.4697
H -2.9026 -0.2563 0.3407

Frequencies (harmonic, cm-1): 31, 40, 67, 74, 131, 192, 218, 284, 352, 384, 419, 438, 536, 557, 596, 661, 668, 694, 766, 769, 814, 831, 885, 915, 950, 954, 960, 1017, 1024, 1046, 1125, 1146, 1182, 1227, 1243, 1280, 1289, 1307, 1325, 1342, 1438, 1448, 1457, 1466, 1482, 1510, 1513, 1611, 1693, 1832, 3044, 3051, 3095, 3143, 3144, 3160, 3240, 3266, 3534, 3664
Zero-point energy: 4.806 eV
Entropy at 298.15 K (vibrations below 60 cm^-1 counted as 60): 446.5 J/(mol K)
Rotational constants (GHz): 2.951, 0.397, 0.371